Electron affinities of radicals, computed (isolated molecules, 298.15 K, machine-learned potential, ±0.4 kcal/mol)

radical	anion	electron affinity (kcal/mol)
O=S1(=O)[CH]CC=C1Br	O=S1(=O)[CH-]CC=C1Br	49.3
[CH2]C(=O)OC1CCC(C(C)C)CC1C=C	C=CC1CC(C(C)C)CCC1OC([CH2-])=O	43.6
[NH]Cc1cscn1	[NH-]Cc1cscn1	21.6
O=C[CH]CF	O=C[CH-]CF	53.0